## Conformers, calculated (gas phase, atoms numbered as in the SMILES, hydrogens last, ±0.4 kJ/mol)

### C=C[C@H](N/C=C\OC(C)=O)C(C)=O

| conformer | shape | ΔE (kJ/mol) |
| --- | --- | --- |
| 1 | C1-C2-C3-N4 -122°; C2-C3-N4-C5 76°; C3-N4-C5-C6 150°; C5-C6-O7-C8 -177°; C6-O7-C8-C9 -178° | 0.0 |
| 2 | C1-C2-C3-N4 11°; C2-C3-N4-C5 79°; C3-N4-C5-C6 154°; C5-C6-O7-C8 179°; C6-O7-C8-C9 -180° | 1.1 |
| 3 | C1-C2-C3-N4 -7°; C2-C3-N4-C5 176°; C3-N4-C5-C6 -8°; C5-C6-O7-C8 164°; C6-O7-C8-C9 -180° | 6.7 |
| 4 | C1-C2-C3-N4 -15°; C2-C3-N4-C5 -58°; C3-N4-C5-C6 -19°; C5-C6-O7-C8 179°; C6-O7-C8-C9 -176° | 8.3 |
| 5 | C1-C2-C3-N4 -133°; C2-C3-N4-C5 173°; C3-N4-C5-C6 -153°; C5-C6-O7-C8 -179°; C6-O7-C8-C9 -179° | 8.8 |

### C=C[C@H](N/C=C/OC(C)=O)NC(C)=O

| conformer | shape | ΔE (kJ/mol) |
| --- | --- | --- |
| 1 | C1-C2-C3-N4 -9°; C2-C3-N4-C5 -83°; C3-N4-C5-C6 29°; C5-C6-O7-C8 124°; C6-O7-C8-C9 176° | 0.0 |
| 2 | C1-C2-C3-N4 12°; C2-C3-N4-C5 168°; C3-N4-C5-C6 6°; C5-C6-O7-C8 -134°; C6-O7-C8-C9 -177° | 4.9 |
| 3 | C1-C2-C3-N4 -117°; C2-C3-N4-C5 180°; C3-N4-C5-C6 116°; C5-C6-O7-C8 131°; C6-O7-C8-C9 175°; hydrogen bond N4-H···O14 2.22 Å | 5.6 |
| 4 | C1-C2-C3-N4 -124°; C2-C3-N4-C5 167°; C3-N4-C5-C6 -139°; C5-C6-O7-C8 -173°; C6-O7-C8-C9 179° | 10.8 |
| 5 | C1-C2-C3-N4 154°; C2-C3-N4-C5 -69°; C3-N4-C5-C6 17°; C5-C6-O7-C8 7°; C6-O7-C8-C9 178° | 18.1 |